# Calculated electron affinities of radicals (isolated molecules, 298.15 K, from a machine-learned potential, ±0.02 eV)

radical: anion, electron affinity (eV)
CN(C)C=CC=N[S]: CN(C)C=CC=N[S-], 1.712